Relaxed molecules: computed positions (bohr); atoms in the order of the SMILES, hydrogens last

atom x y z
C1 3.840 4.653 3.364
C2 3.748 3.145 1.661
C3 3.616 1.319 -0.404
C4 1.456 -0.574 -0.152
Cl5 2.002 -2.567 2.545
C6 -1.113 0.678 0.026
C7 -3.333 -1.144 0.241
C8 -3.392 -3.201 -1.748
Cl9 -3.391 -1.921 -4.886
H10 3.940 5.975 4.869
H11 3.354 2.323 -2.187
H12 5.399 0.296 -0.530
H13 1.536 -1.838 -1.773
H14 -1.120 1.960 1.637
H15 -1.332 1.824 -1.676
H16 -5.086 -0.067 0.156
H17 -3.278 -2.088 2.074
H18 -5.090 -4.339 -1.591
H19 -1.756 -4.435 -1.624

Bonds of each atom but hydrogen, with their lengths:
C1: C2 2.277, H10 2.006
C2: C1 2.277, C3 2.760
C3: C2 2.760, C4 2.883, H11 2.063, H12 2.059
C4: C3 2.883, Cl5 3.398, C6 2.863, H13 2.057
Cl5: C4 3.398
C6: C4 2.863, C7 2.880, H14 2.059, H15 2.064
C7: C6 2.880, C8 2.862, H16 2.059, H17 2.063
C8: C7 2.862, Cl9 3.389, H18 2.050, H19 2.053
Cl9: C8 3.389

Triple bond: C1#C2

SMILES: C#CC[C@@H](Cl)CCCCl

atom x y z
C1 -3.854 -0.658 -4.263
C2 -1.476 0.512 -3.197
C3 -2.031 2.856 -1.629
C4 0.264 4.097 -0.517
C5 0.091 5.554 1.824
O6 1.167 3.074 1.827
O7 -0.336 -1.382 -1.603
C8 2.209 -1.405 -1.491
O9 3.532 -0.029 -2.735
C10 3.217 -3.367 0.309
C11 1.388 -4.480 2.230
C12 0.303 -2.561 4.082
O13 2.214 -1.100 5.262
H14 -5.134 -1.191 -2.743
H15 -3.401 -2.338 -5.356
H16 -4.816 0.685 -5.492
H17 -0.140 0.969 -4.695
H18 -3.332 2.363 -0.102
H19 -2.987 4.222 -2.847
H20 1.777 4.546 -1.822
H21 1.422 7.063 2.184
H22 -1.717 5.700 2.772
H23 4.001 -4.866 -0.873
H24 4.816 -2.489 1.262
H25 2.420 -5.911 3.299
H26 -0.173 -5.434 1.277
H27 -1.038 -1.326 3.122
H28 -0.709 -3.566 5.569
H29 2.327 0.461 4.340

Bonds of each atom but hydrogen, with their lengths:
C1: C2 2.857, H14 2.057, H15 2.055, H16 2.059
C2: C1 2.857, C3 2.874, O7 2.725, H17 2.059
C3: C2 2.874, C4 2.836, H18 2.066, H19 2.065
C4: C3 2.836, C5 2.763, O6 2.712, H20 2.048
C5: C4 2.763, O6 2.703, H21 2.044, H22 2.047
O6: C4 2.712, C5 2.703
O7: C2 2.725, C8 2.548
C8: O7 2.548, O9 2.278, C10 2.847
O9: C8 2.278
C10: C8 2.847, C11 2.876, H23 2.064, H24 2.058
C11: C10 2.876, C12 2.879, H25 2.063, H26 2.063
C12: C11 2.879, O13 2.679, H27 2.060, H28 2.060
O13: C12 2.679, H29 1.816

Double bond: C8=O9

SMILES: C[C@@H](C[C@H]1CO1)OC(=O)CCCO

atom x y z
C1 -3.107 -0.922 -7.244
C2 -1.400 -0.668 -5.384
C3 -2.171 -0.579 -2.765
C4 -0.665 -0.304 -0.709
C5 2.120 -0.075 -0.978
O6 3.316 -1.377 -2.458
C7 3.504 1.898 0.573
C8 5.726 0.814 2.049
O9 6.120 1.352 4.214
O10 7.235 -0.745 0.757
C11 -1.720 -0.167 1.822
C12 -0.685 -0.351 4.179
C13 -2.736 -0.191 5.928
C14 -4.853 0.071 4.513
O15 -4.278 0.090 2.010
H16 -5.102 -1.077 -6.830
H17 -2.537 -0.990 -9.202
H18 0.588 -0.555 -5.832
H19 -4.189 -0.673 -2.425
H20 4.281 3.236 -0.793
H21 2.284 2.906 1.870
H22 6.444 -1.123 -0.862
H23 1.284 -0.577 4.641
H24 -2.637 -0.261 7.955
H25 -6.821 0.272 4.968

Bonds of each atom but hydrogen, with their lengths:
C1: C2 2.537, H16 2.043, H17 2.040
C2: C1 2.537, C3 2.732, H18 2.041
C3: C2 2.732, C4 2.563, H19 2.049
C4: C3 2.563, C5 2.807, C11 2.745
C5: C4 2.807, O6 2.306, C7 2.866
O6: C5 2.306
C7: C5 2.866, C8 2.879, H20 2.064, H21 2.046
C8: C7 2.879, O9 2.265, O10 2.525
O9: C8 2.265
O10: C8 2.525, H22 1.841
C11: C4 2.745, C12 2.581, O15 2.578
C12: C11 2.581, C13 2.700, H23 2.035
C13: C12 2.700, C14 2.560, H24 2.031
C14: C13 2.560, O15 2.568, H25 2.030
O15: C11 2.578, C14 2.568

Double bonds: C1=C2, C3=C4, C5=O6, C8=O9
Aromatic bonds: C11:C12, C11:O15, C12:C13, C13:C14, C14:O15

SMILES: C=C/C=C(\C(=O)CC(=O)O)c1ccco1

atom x y z
C1 1.127 -3.297 -5.370
S2 -1.739 -2.946 -3.696
O3 -3.764 -2.969 -5.491
O4 -1.711 -4.676 -1.618
C5 -1.534 0.145 -2.496
C6 -1.132 0.554 -0.038
C7 -1.126 3.153 0.936
N8 -0.682 3.935 3.170
C9 0.026 2.275 5.147
C10 2.673 2.029 5.868
O11 1.361 -0.019 4.654
H12 1.043 -5.158 -6.243
H13 1.248 -1.840 -6.811
H14 2.689 -3.186 -4.046
H15 -1.839 1.637 -3.863
H16 -0.859 -1.026 1.225
H17 -1.620 4.600 -0.439
H18 -1.412 2.134 6.597
H19 4.078 2.946 4.700
H20 3.175 1.700 7.821

Bonds of each atom but hydrogen, with their lengths:
C1: S2 3.338, H12 2.057, H13 2.053, H14 2.051
S2: C1 3.338, O3 2.706, O4 2.704, C5 3.322
O3: S2 2.706
O4: S2 2.704
C5: S2 3.322, C6 2.524, H15 2.046
C6: C5 2.524, C7 2.776, H16 2.041
C7: C6 2.776, N8 2.408, H17 2.056
N8: C7 2.408, C9 2.677
C9: N8 2.677, C10 2.754, O11 2.700, H18 2.047
C10: C9 2.754, O11 2.718, H19 2.044, H20 2.043
O11: C9 2.700, C10 2.718

Double bonds: S2=O3, S2=O4, C5=C6, C7=N8

SMILES: CS(=O)(=O)/C=C/C=N\[C@@H]1CO1

atom x y z
C1 0.229 1.025 -5.872
C2 -1.685 -0.359 -4.997
C3 -1.530 -2.328 -2.962
C4 1.038 -2.597 -1.677
C5 1.894 -0.305 -0.219
N6 4.144 0.500 -0.542
C7 0.013 0.828 1.575
C8 0.882 2.672 3.657
C9 -1.105 1.461 5.421
C10 -1.121 -0.876 3.678
H11 2.125 0.860 -5.130
H12 -0.080 2.379 -7.370
H13 -3.544 -0.095 -5.818
H14 -2.046 -4.154 -3.781
H15 -2.988 -1.942 -1.548
H16 2.505 -3.062 -3.045
H17 0.924 -4.172 -0.344
H18 4.477 2.015 0.605
H19 -1.522 1.672 0.483
H20 2.791 2.220 4.290
H21 0.751 4.688 3.280
H22 -0.590 1.183 7.389
H23 -2.896 2.467 5.327
H24 -2.918 -1.802 3.307
H25 0.256 -2.281 4.294

Bonds of each atom but hydrogen, with their lengths:
C1: C2 2.519, H11 2.043, H12 2.043
C2: C1 2.519, C3 2.836, H13 2.049
C3: C2 2.836, C4 2.884, H14 2.067, H15 2.067
C4: C3 2.884, C5 2.848, H16 2.059, H17 2.067
C5: C4 2.848, N6 2.411, C7 2.836
N6: C5 2.411, H18 1.929
C7: C5 2.836, C8 2.914, C10 2.935, H19 2.064
C8: C7 2.914, C9 2.920, H20 2.061, H21 2.055
C9: C8 2.920, C10 2.915, H22 2.053, H23 2.056
C10: C7 2.935, C9 2.915, H24 2.055, H25 2.061

Double bonds: C1=C2, C5=N6

SMILES: C=CCCC(=N)C1CCC1

atom x y z
C1 0.355 -1.364 -5.337
C2 1.192 -0.873 -2.687
C3 -0.358 -0.186 -0.804
C4 0.435 0.300 1.771
C5 -1.187 0.971 3.601
N6 -0.583 1.296 6.141
H7 1.313 -0.113 -6.669
H8 0.787 -3.295 -5.914
H9 -1.674 -1.077 -5.535
H10 3.191 -1.099 -2.279
H11 -2.358 0.036 -1.207
H12 2.427 0.089 2.214
H13 -3.177 1.178 3.177
H14 -1.634 2.599 7.043
H15 1.272 1.541 6.485

Bonds of each atom but hydrogen, with their lengths:
C1: C2 2.822, H7 2.063, H8 2.061, H9 2.059
C2: C1 2.822, C3 2.534, H10 2.053
C3: C2 2.534, C4 2.738, H11 2.052
C4: C3 2.738, C5 2.536, H12 2.052
C5: C4 2.536, N6 2.631, H13 2.045
N6: C5 2.631, H14 1.902, H15 1.902

Double bonds: C2=C3, C4=C5

SMILES: C/C=C/C=C/N